Distorted molecules: computed positions (Å) and forces (eV/Å, ±0.009); atoms in the order of the SMILES, hydrogens last

## CC(C)(C)[C@@H]1NC(=O)[C@H]1c1cccs1

Energy above the relaxed shape: 9.37 eV

atom x y z Fx Fy Fz
C1 1.27 2.49 1.26 -1.02 -3.78 0.96
C2 0.41 1.63 0.16 0.08 11.75 0.03
C3 0.78 2.29 -1.23 4.80 -3.08 1.79
C4 -1.05 2.04 0.46 0.84 1.65 -5.66
C5 0.79 0.37 0.26 -6.00 -8.41 3.64
N6 1.90 -0.33 -0.13 14.99 22.94 16.38
C7 1.48 -1.17 -0.64 -6.94 -25.48 -22.28
O8 2.13 -2.05 -1.49 -2.81 2.43 4.43
C9 0.06 -0.69 -0.72 0.10 0.88 -1.66
C10 -0.86 -1.70 -0.33 1.04 -5.70 1.06
C11 -0.66 -3.22 -0.25 -2.56 6.37 1.05
C12 -1.81 -3.77 0.36 1.82 -5.25 -1.88
C13 -2.87 -2.98 0.52 -0.39 2.13 0.82
S14 -2.30 -1.28 0.28 -3.79 -0.91 0.92
H15 2.34 2.26 0.99 -0.64 0.20 0.97
H16 1.11 3.53 1.14 -0.35 0.93 0.20
H17 0.84 2.00 2.34 1.77 1.72 -2.69
H18 0.47 1.64 -1.99 -1.09 0.20 -1.35
H19 2.01 2.10 -1.34 -2.75 0.58 0.35
H20 0.73 3.34 -1.27 -0.90 1.33 -0.34
H21 -1.66 1.62 -0.37 -0.01 -0.08 0.24
H22 -1.26 3.16 0.30 0.89 -1.56 0.56
H23 -1.51 1.73 1.28 -1.45 -1.46 4.12
H24 0.35 -0.13 1.21 1.17 1.32 -0.43
H25 2.76 -0.17 0.41 0.21 -0.56 -1.23
H26 -0.35 -0.18 -1.63 1.16 -0.53 0.40
H27 0.17 -3.61 -0.67 2.22 -1.42 -0.82
H28 -1.79 -4.99 0.37 -0.58 3.23 0.34
H29 -3.85 -3.30 0.85 0.21 0.57 0.06

## C=C(C)c1ccc(C(N)=O)o1

Energy above the relaxed shape: 1.74 eV

atom x y z Fx Fy Fz
C1 2.25 -1.06 0.36 -1.65 2.00 1.28
C2 1.47 -0.09 1.00 3.48 -3.16 -2.01
C3 2.01 0.60 2.20 0.65 1.49 -0.35
C4 0.24 0.23 0.40 -1.13 3.94 4.41
C5 -0.67 1.17 0.90 1.33 2.06 2.26
C6 -1.75 1.21 0.03 -0.12 -3.38 -2.07
C7 -1.48 0.12 -0.90 -1.71 3.79 1.51
C8 -2.27 -0.33 -2.11 9.61 -2.88 4.56
N9 -1.64 -1.30 -2.76 2.33 -1.40 -0.01
O10 -3.27 0.08 -2.34 -10.36 4.44 -2.60
O11 -0.27 -0.32 -0.62 0.28 -3.49 -3.66
H12 3.20 -1.33 0.74 0.80 -0.20 0.38
H13 1.92 -1.52 -0.53 -0.25 -0.33 -0.51
H14 3.01 0.27 2.51 -0.35 -0.27 -0.39
H15 1.36 0.46 3.02 -0.80 -0.13 1.09
H16 2.10 1.70 2.06 -0.23 -0.73 -0.06
H17 -0.51 1.88 1.82 -0.28 -1.76 -2.09
H18 -2.68 1.71 0.12 -0.33 0.44 -0.09
H19 -0.75 -1.68 -2.50 0.00 0.38 0.36
H20 -2.02 -1.69 -3.55 -1.27 -0.80 -2.00